Calculated positions (Å), relaxed positions (Å), forces (eV/Å, ±0.009) and work on the way back, half of force times distance (eV), a distorted molecule. Atoms in the order of the SMILES, hydrogens last

C[S@](=O)[C@@H]1C(=O)NC(=O)[C@H]1C#N

Positions:
C1 -1.387 2.101 -0.437
S2 -0.308 1.095 -1.523
O3 -1.195 0.019 -2.022
C4 0.598 0.338 -0.155
C5 1.739 -0.506 -0.677
O6 2.613 -0.071 -1.449
N7 1.630 -1.792 -0.214
C8 0.563 -1.992 0.600
O9 0.292 -3.031 1.171
C10 -0.289 -0.734 0.607
C11 -0.693 -0.323 1.933
N12 -0.985 0.027 2.962
H13 -0.775 2.901 0.072
H14 -1.933 1.497 0.275
H15 -2.067 2.629 -1.172
H16 1.018 1.164 0.515
H17 2.304 -2.503 -0.461
H18 -1.192 -0.930 -0.029

Relaxed positions:
C1 -1.372 2.140 -0.458
S2 -0.332 1.111 -1.499
O3 -1.200 0.037 -2.033
C4 0.588 0.317 -0.124
C5 1.747 -0.478 -0.713
O6 2.603 -0.060 -1.443
N7 1.642 -1.770 -0.235
C8 0.562 -2.006 0.594
O9 0.316 -3.026 1.167
C10 -0.274 -0.718 0.601
C11 -0.682 -0.320 1.939
N12 -0.991 0.060 2.986
H13 -0.758 2.878 0.055
H14 -1.923 1.524 0.251
H15 -2.066 2.636 -1.132
H16 0.986 1.098 0.522
H17 2.311 -2.489 -0.466
H18 -1.158 -0.932 -0.014

Forces:
C1 0.501 1.790 -1.039
S2 -0.832 0.275 0.506
O3 0.139 -0.068 -0.232
C4 0.199 -0.221 1.883
C5 2.192 1.606 -2.432
O6 -1.837 -1.240 1.835
N7 0.657 0.578 -0.487
C8 -1.156 -1.946 1.093
O9 0.341 1.117 -0.508
C10 -0.022 1.004 -1.004
C11 1.026 -1.259 -3.381
N12 -1.059 1.282 3.614
H13 -0.569 -0.916 -0.437
H14 -0.083 -0.153 -0.022
H15 0.565 -0.730 0.964
H16 -0.582 -1.140 -0.865
H17 -0.126 -0.010 0.122
H18 0.648 0.031 0.388

Work:
C1 0.050
S2 0.018
O3 0.000
C4 0.031
C5 0.075
O6 0.008
N7 0.015
C8 0.011
O9 0.008
C10 0.011
C11 -0.006
N12 0.068
H13 0.009
H14 -0.002
H15 0.017
H16 0.044
H17 -0.001
H18 0.014

Sum of the work: 0.369 eV. Energy above the relaxed shape: 0.376 eV